## Enthalpies of homolysis of C#CN1CCC(c2ccccc2)CC1=O (computed, isolated molecules, 298.15 K, ±3 kJ/mol)

bond: radicals formed | enthalpy of homolysis (kJ/mol)
C-H: C#CN1CC[C](c2ccccc2)CC1=O + hydrogen atom ([H]) | 364.8
C-H: C#CN1CCC(c2ccccc2)[CH]C1=O + hydrogen atom ([H]) | 389.7
C-H: C#CN1[CH]CC(c2ccccc2)CC1=O + hydrogen atom ([H]) | 390.8
C-H: C#CN1C[CH]C(c2ccccc2)CC1=O + hydrogen atom ([H]) | 417.9
C-C: C#CN1CC[CH]CC1=O + phenyl radical ([c]1ccccc1) | 424.2
C-H: C#CN1CCC(c2[c]cccc2)CC1=O + hydrogen atom ([H]) | 469.5
C-H: C#CN1CCC(c2c[c]ccc2)CC1=O + hydrogen atom ([H]) | 471.1
C-H: C#CN1CCC(c2cc[c]cc2)CC1=O + hydrogen atom ([H]) | 473.1
C-N: [C]#C + O=C1CC(c2ccccc2)CC[N]1 | 509.0
C-H: [C]#CN1CCC(c2ccccc2)CC1=O + hydrogen atom ([H]) | 516.5